A distorted molecule: computed positions (pm) and forces (nN, ±0.014); atoms in the order of the SMILES, hydrogens last

**O=C(Cc1ccc(Cl)cc1)NCB(O)O**

Energy above the relaxed shape: 97 zJ

atom x y z Fx Fy Fz
O1 42.9 -186.5 -75.7 1.110 -1.011 -0.813
C2 -49.2 -144.4 -8.5 -0.216 1.408 0.957
C3 -154.8 -55.1 -71.9 1.632 -0.781 -1.186
C4 -97.7 82.1 -105.4 -2.510 -1.675 0.732
C5 3.8 95.7 -196.1 -0.660 0.289 1.424
C6 50.5 221.2 -219.7 6.071 0.260 -5.592
C7 -1.2 332.5 -166.2 -3.268 3.107 2.419
Cl8 57.2 492.4 -207.1 -0.031 -0.877 0.148
C9 -112.6 322.4 -79.0 1.962 -1.867 -1.234
C10 -158.9 194.4 -49.8 1.735 0.921 -0.826
N11 -56.4 -160.2 125.8 1.954 -0.699 -3.662
C12 32.0 -246.6 200.4 0.577 -1.074 0.664
B13 186.6 -202.9 203.0 -1.117 1.021 2.067
O14 242.8 -196.2 328.8 2.737 0.287 -1.360
O15 252.7 -160.9 94.6 2.010 0.022 1.838
H16 -240.0 -48.5 -10.9 -1.775 0.602 1.588
H17 -188.7 -108.3 -161.1 0.344 0.264 -0.234
H18 49.0 12.3 -240.4 0.790 -1.655 -0.876
H19 137.9 232.8 -295.3 -2.524 -0.237 2.306
H20 -155.3 407.2 -33.8 -0.693 1.470 0.528
H21 -238.4 182.2 18.2 -1.349 -0.180 1.021
H22 -136.9 -123.2 162.7 -2.827 1.046 2.335
H23 -9.4 -251.3 300.8 0.399 0.050 0.207
H24 26.5 -349.6 162.2 -0.218 0.247 -0.180
H25 338.8 -169.8 320.3 -2.635 -0.682 0.360
H26 197.3 -170.6 19.6 -1.495 -0.255 -2.637